**Enthalpies of isomers, calculated (isolated molecules, 298.15 K)**

C7H13N (±0.008 eV):

isomer: relative enthalpy (eV)
- C=C[C@H]1CC[C@H](N)C1: 0.000
- C=C[C@H]1CC[C@@H](N)C1: 0.001

C9H7ClN2 (±0.02 eV):

- Nc1ccc2ccc(Cl)cc2n1: 0.000
- Nc1ccc2ccc(Cl)nc2c1: 0.192
- Clc1ccc(-c2cnc[nH]2)cc1: 0.562
- C=Cc1nc2ccc(Cl)cc2[nH]1: 0.687
- C=Cc1ccc2nc(Cl)[nH]c2c1: 0.869
- Clc1ccc(-c2ccncc2)[nH]1: 0.959
- Clc1ccc(-c2cc[nH]n2)cc1: 0.981
- Clc1ccc(-c2ccn[nH]2)cc1: 1.036
- Clc1cc(-c2ccccc2)[nH]n1: 1.093
- N#Cc1ccc(C(=N)CCl)cc1: 1.124
- Clc1cc(-c2ccccc2)n[nH]1: 1.129
- N#Cc1ccc(/C=N/CCl)cc1: 1.381

C13H27N7O2 (±0.014 eV):

- CC(C)(C)N(Cn1nnnc1OCN)[C@]1(C)CCCN[C@@H]1O: 0.000
- CC(C)(C)N(Cn1nnnc1OCN)[C@]1(C)CCCN[C@H]1O: 0.028

C13H20O3S (±0.012 eV):

- C#CCCO[C@H]1CC[C@]2(O)CSCOC[C@H]2C1: 0.000
- C#CCCO[C@H]1CC[C@]2(O)CSCOC[C@@H]2C1: 0.045
- C#CCCO[C@H]1CC[C@@]2(O)CSCOC[C@H]2C1: 0.117
- C#CCCO[C@H]1CC[C@@]2(O)CSCOC[C@@H]2C1: 0.118

C10H13BClNO3 (±0.011 eV):

- CO/C(CB(O)O)=N/Cc1ccc(Cl)cc1: 0.000
- CO/C(CB(O)O)=N\Cc1ccc(Cl)cc1: 0.034

C6H18N2Si (±0.018 eV):

- C[Si](C)(C)C[C@H](N)CN: 0.000
- C[Si](C)(C)[C@H](N)CCN: 0.264

C11H14N6O2 (±0.013 eV):

- C#C[C@]1(CNc2cnn[nH]2)C[C@@H](/C(=N\O)C(C)=O)N1: 0.000
- C#C[C@]1(CNc2cnn[nH]2)C[C@@H](/C(=N/O)C(C)=O)N1: 0.088
- C#C[C@]1(CNc2cnn[nH]2)C[C@H](/C(=N\O)C(C)=O)N1: 0.125
- C#C[C@]1(CNc2cnn[nH]2)C[C@H](/C(=N/O)C(C)=O)N1: 0.330

C7H10O2 (±0.008 eV):

- C=CC/C=C/C(=O)CO: 0.000
- C=CC/C=C\C(=O)CO: 0.078